Electron affinities of radicals, calculated (gas phase, 298.15 K, machine-learned potential, ±0.5 kcal/mol)

radical	anion	electron affinity (kcal/mol)
[O]N=Cc1ncsn1	[O-]N=Cc1ncsn1	48.5
CSc1cnccc1[NH]	CSc1cnccc1[NH-]	57.2
[CH2]S(=O)(=O)C(C)=S	[CH2-]S(=O)(=O)C(C)=S	63.0
CCC1=C[N]c2cc([N+](=O)[O-])ccc21	CCc1c[n-]c2cc([N+](=O)[O-])ccc12	70.7
[NH]C(=O)C1CCCC1	[NH-]C(=O)C1CCCC1	65.5
NC(=O)[C]1CCCC1	NC(=O)[C-]1CCCC1	28.1
C[C](O)C#N	C[C-](O)C#N	21.9
CC([O])C#N	CC([O-])C#N	65.1
CC[N]S(=O)(=O)c1cccc(S(C)(=O)=O)c1	CC[N-]S(=O)(=O)c1cccc(S(C)(=O)=O)c1	79.2
[CH2]S(=O)(=O)c1cccc(S(=O)(=O)NCC)c1	[CH2-]S(=O)(=O)c1cccc(S(=O)(=O)NCC)c1	63.5
[CH2]S(=O)(=O)CNc1cccc(-c2ccccc2)c1	[CH2-]S(=O)(=O)CNc1cccc(-c2ccccc2)c1	58.5
CS(=O)(=O)[CH]Nc1cccc(-c2ccccc2)c1	CS(=O)(=O)[CH-]Nc1cccc(-c2ccccc2)c1	43.6
CS(=O)(=O)C[N]c1cccc(-c2ccccc2)c1	CS(=O)(=O)C[N-]c1cccc(-c2ccccc2)c1	56.7